## Conformers, computed (gas phase, atoms numbered as in the SMILES, hydrogens last, ±0.1 kcal/mol)

### CCCC(=O)OC(=O)C[N+](=O)[O-]

conformer: shape | ΔE (kcal/mol)
1: C1-C2-C3-C4 -180°; C2-C3-C4-O5 -2°; C3-C4-O6-C7 161°; C4-O6-C7-O8 161°; O6-C7-C9-N10 -44° | 0.00
2: C1-C2-C3-C4 -69°; C2-C3-C4-O5 -16°; C3-C4-O6-C7 167°; C4-O6-C7-O8 122°; O6-C7-C9-N10 -40° | 0.39
3: C1-C2-C3-C4 -180°; C2-C3-C4-O5 -2°; C3-C4-O6-C7 -172°; C4-O6-C7-O8 -158°; O6-C7-C9-N10 156° | 0.96
4: C1-C2-C3-C4 68°; C2-C3-C4-O5 21°; C3-C4-O6-C7 -40°; C4-O6-C7-O8 -8°; O6-C7-C9-N10 -177° | 1.10
5: C1-C2-C3-C4 180°; C2-C3-C4-O5 -105°; C3-C4-O6-C7 177°; C4-O6-C7-O8 162°; O6-C7-C9-N10 -162° | 1.45

### NCCC(=O)[C@H]1CO1

1: H9-N1-C2-C3 77°; N1-C2-C3-C4 -64°; C2-C3-C4-O5 -11°; C3-C4-C6-C7 -55° | 0.00
2: H9-N1-C2-C3 -73°; N1-C2-C3-C4 68°; C2-C3-C4-O5 -4°; C3-C4-C6-C7 -56° | 0.56
3: H9-N1-C2-C3 59°; N1-C2-C3-C4 67°; C2-C3-C4-O5 -2°; C3-C4-C6-C7 -55° | 1.21
4: H9-N1-C2-C3 162°; N1-C2-C3-C4 -71°; C2-C3-C4-O5 -52°; C3-C4-C6-C7 -53° | 1.28
5: H9-N1-C2-C3 -59°; N1-C2-C3-C4 -47°; C2-C3-C4-O5 111°; C3-C4-C6-C7 -65° | 2.32

### CCc1cccc(C(=O)OCC(=O)O)c1

1: C1-C2-C3-C4 -89°; C6-C7-C8-O9 177°; C7-C8-O10-C11 177°; C8-O10-C11-C12 -74°; O10-C11-C12-O13 -6° | 0.00
2: C1-C2-C3-C4 85°; C6-C7-C8-O9 -2°; C7-C8-O10-C11 177°; C8-O10-C11-C12 -74°; O10-C11-C12-O13 -6° | 0.06
3: C1-C2-C3-C4 -90°; C6-C7-C8-O9 -3°; C7-C8-O10-C11 178°; C8-O10-C11-C12 -74°; O10-C11-C12-O13 -6° | 0.09
4: C1-C2-C3-C4 89°; C6-C7-C8-O9 -176°; C7-C8-O10-C11 -180°; C8-O10-C11-C12 70°; O10-C11-C12-O13 -167° | 0.67
5: C1-C2-C3-C4 -90°; C6-C7-C8-O9 3°; C7-C8-O10-C11 -180°; C8-O10-C11-C12 70°; O10-C11-C12-O13 -167° | 0.72